**Reaction enthalpies from bond strengths, calculated (isolated molecules, 298.15 K, bond dissociation enthalpies in kcal/mol, machine-learned potential, ±0.5 kcal/mol)**

CC(C)c1cnnnc1 + ClCl -> Cl + CC(C)(Cl)c1cnnnc1: ΔH -29.7 kcal/mol
  broken: H-C in CC(C)c1cnnnc1 85.7, Cl-Cl in ClCl 57.8
  formed: H-Cl in Cl 103.0, C-Cl in CC(C)(Cl)c1cnnnc1 70.2